# Computed conformers of C=C[C@H]1C[C@H](N)C[C@H](N(C)[C@@H]2Cc3c(coc3Br)C[C@H]2Br)S1 (isolated molecules, atoms numbered as in the SMILES, hydrogens last, ±0.004 eV)

| conformer | shape | ΔE (eV) |
| --- | --- | --- |
| 1 | C1-C2-C3-C4 -120°; C4-C5-N6-H30 -63°; C7-C8-N9-C10 59°; C8-N9-C11-C12 -67°; C2 on C3 equatorial; N6 on C5 axial; N9 on C8 axial; hydrogen bond N6-H···N9 2.29 Å | 0.000 |
| 2 | C1-C2-C3-C4 -139°; C4-C5-N6-H30 179°; C7-C8-N9-C10 162°; C8-N9-C11-C12 -90°; C2 on C3 axial; N6 on C5 equatorial; N9 on C8 equatorial | 0.032 |
| 3 | C1-C2-C3-C4 5°; C4-C5-N6-H30 179°; C7-C8-N9-C10 -71°; C8-N9-C11-C12 71°; C2 on C3 axial; N6 on C5 equatorial; N9 on C8 equatorial | 0.041 |
| 4 | C1-C2-C3-C4 -4°; C4-C5-N6-H30 -80°; C7-C8-N9-C10 60°; C8-N9-C11-C12 -67°; C2 on C3 equatorial; N6 on C5 axial; N9 on C8 axial | 0.053 |
| 5 | C1-C2-C3-C4 121°; C4-C5-N6-H30 176°; C7-C8-N9-C10 -76°; C8-N9-C11-C12 64° | 0.152 |